Bond lengths and angles, computed (isolated molecules, atoms numbered as in the SMILES, hydrogens last)

O=C(Nc1ccns1)[C@@H]1O[C@H]2CN[C@H]2S1:

bond: length (Å)
O1=C2: 1.215
C2-N3: 1.355
N3-C4: 1.386
C4:C5: 1.373
C5:C6: 1.412
C6:N7: 1.317
N7:S8: 1.648
C2-C9: 1.514
C9-O10: 1.405
O10-C11: 1.406
C11-C12: 1.542
C12-N13: 1.480
N13-C14: 1.466
C14-S15: 1.812
S8:C4: 1.717
S15-C9: 1.837
C14-C11: 1.551

angle: value (degrees)
O1-C2-N3: 123.6
O1-C2-C9: 121.3
N3-C2-C9: 115.1
C2-N3-C4: 122.7
N3-C4-C5: 126.1
N3-C4-S8: 124.5
C5-C4-S8: 109.4
C4-C5-C6: 109.6
C5-C6-N7: 116.7
C6-N7-S8: 109.9
N7-S8-C4: 94.4
C2-C9-O10: 111.0
C2-C9-S15: 108.8
O10-C9-S15: 106.9

O=C(Nc1ccns1)N[C@@]12CCCc3cocc3[C@@H]1SCC2:

bond: length (Å)
O1=C2: 1.218
C2-N3: 1.380
N3-C4: 1.384
C4:C5: 1.374
C5:C6: 1.413
C6:N7: 1.316
N7:S8: 1.650
C2-N9: 1.368
N9-C10: 1.470
C10-C11: 1.533
C11-C12: 1.529
C12-C13: 1.538
C13-C14: 1.501
C14:C15: 1.356
C15:O16: 1.360
O16:C17: 1.356
C17:C18: 1.357
C18-C19: 1.492
C19-S20: 1.827
S20-C21: 1.832
C21-C22: 1.522
S8:C4: 1.718
C19-C10: 1.546
C22-C10: 1.529
C18:C14: 1.443

angle: value (degrees)
O1-C2-N3: 121.0
O1-C2-N9: 125.2
N3-C2-N9: 113.8
C2-N3-C4: 122.4
N3-C4-C5: 125.9
N3-C4-S8: 124.9
C5-C4-S8: 109.2
C4-C5-C6: 109.7
C5-C6-N7: 116.8
C6-N7-S8: 109.8
N7-S8-C4: 94.5
C2-N9-C10: 122.0
N9-C10-C11: 109.9
N9-C10-C19: 104.7

O=C(Nc1ccns1)N[C@@]12CCCc3cocc3[C@H]1SCC2:

bond: length (Å)
O1=C2: 1.221
C2-N3: 1.381
N3-C4: 1.384
C4:C5: 1.374
C5:C6: 1.413
C6:N7: 1.316
N7:S8: 1.650
C2-N9: 1.357
N9-C10: 1.460
C10-C11: 1.536
C11-C12: 1.527
C12-C13: 1.532
C13-C14: 1.493
C14:C15: 1.355
C15:O16: 1.362
O16:C17: 1.359
C17:C18: 1.358
C18-C19: 1.490
C19-S20: 1.827
S20-C21: 1.824
C21-C22: 1.521
S8:C4: 1.718
C19-C10: 1.544
C22-C10: 1.530
C18:C14: 1.441

angle: value (degrees)
O1-C2-N3: 120.8
O1-C2-N9: 124.8
N3-C2-N9: 114.4
C2-N3-C4: 122.4
N3-C4-C5: 125.8
N3-C4-S8: 125.0
C5-C4-S8: 109.2
C4-C5-C6: 109.8
C5-C6-N7: 116.8
C6-N7-S8: 109.7
N7-S8-C4: 94.5
C2-N9-C10: 123.5
N9-C10-C11: 112.3
N9-C10-C19: 106.8